**Conformers, computed (gas phase, atoms numbered as in the SMILES, hydrogens last, ±0.4 kJ/mol)**

NC(=O)c1cccc(N)c1

| conformer | shape | ΔE (kJ/mol) |
| --- | --- | --- |
| 1 | H11-N1-C2-O3 9°; N1-C2-C4-C5 -21°; C7-C8-N9-H16 -158° | 0.00 |
| 2 | H11-N1-C2-O3 10°; N1-C2-C4-C5 158°; C7-C8-N9-H16 155° | 2.71 |

CC(C)[C@]12C[C@H]1[C@H](B(O)OCCO)[C@@H](S(=O)(=O)CCCOC#N)C2

| conformer | shape | ΔE (kJ/mol) |
| --- | --- | --- |
| 1 | C1-C2-C4-C5 -81°; C6-C7-B8-O9 -158°; C7-B8-O9-H36 -163°; C7-B8-O10-C11 -168°; B8-O10-C11-C12 -82°; hydrogen bond O9-H···O13 1.85 Å | 0.00 |
| 2 | C1-C2-C4-C5 147°; C6-C7-B8-O9 34°; C7-B8-O9-H36 -2°; C7-B8-O10-C11 -174°; B8-O10-C11-C12 127° | 5.82 |
| 3 | C1-C2-C4-C5 41°; C6-C7-B8-O9 -98°; C7-B8-O9-H36 -164°; C7-B8-O10-C11 -175°; B8-O10-C11-C12 75°; hydrogen bond O9-H···N23 2.24 Å | 8.85 |

C=C(C)C#CCc1ccc(F)cc1

| conformer | shape | ΔE (kJ/mol) |
| --- | --- | --- |
| 1 | C5-C6-C7-C8 -90° | 0.00 |
| 2 | C5-C6-C7-C8 85° | 0.23 |

CCOC[C@H](C)c1nonc1B(O)O

| conformer | shape | ΔE (kJ/mol) |
| --- | --- | --- |
| 1 | C1-C2-O3-C4 -180°; C2-O3-C4-C5 -172°; O3-C4-C5-C6 -172°; C4-C5-C7-N8 29°; N10-C11-B12-O13 -3° | 0.00 |
| 2 | C1-C2-O3-C4 180°; C2-O3-C4-C5 -174°; O3-C4-C5-C6 -174°; C4-C5-C7-N8 37°; N10-C11-B12-O13 -3° | 0.08 |
| 3 | C1-C2-O3-C4 175°; C2-O3-C4-C5 68°; O3-C4-C5-C6 170°; C4-C5-C7-N8 -120°; N10-C11-B12-O13 -176° | 0.75 |
| 4 | C1-C2-O3-C4 -172°; C2-O3-C4-C5 -73°; O3-C4-C5-C6 -57°; C4-C5-C7-N8 -115°; N10-C11-B12-O13 -3° | 4.94 |
| 5 | C1-C2-O3-C4 -77°; C2-O3-C4-C5 180°; O3-C4-C5-C6 -62°; C4-C5-C7-N8 -117°; N10-C11-B12-O13 177° | 5.90 |

O[C@H](C1CC1)[C@]12CCC[C@@H]1CNC2

| conformer | shape | ΔE (kJ/mol) |
| --- | --- | --- |
| 1 | H14-O1-C2-C3 -40°; O1-C2-C3-C4 142°; O1-C2-C6-C7 42° | 0.00 |
| 2 | H14-O1-C2-C3 154°; O1-C2-C3-C4 -32°; O1-C2-C6-C7 176°; hydrogen bond O1-H···N12 1.83 Å | 1.44 |
| 3 | H14-O1-C2-C3 -39°; O1-C2-C3-C4 70°; O1-C2-C6-C7 46° | 3.62 |
| 4 | H14-O1-C2-C3 163°; O1-C2-C3-C4 141°; O1-C2-C6-C7 169°; hydrogen bond O1-H···N12 1.87 Å | 4.44 |

O[C@H](C1CC1)[C@@]12CCC[C@H]1CNC2

| conformer | shape | ΔE (kJ/mol) |
| --- | --- | --- |
| 1 | H14-O1-C2-C3 88°; O1-C2-C3-C4 39°; O1-C2-C6-C7 -159°; hydrogen bond O1-H···N12 1.92 Å | 0.00 |
| 2 | H14-O1-C2-C3 96°; O1-C2-C3-C4 134°; O1-C2-C6-C7 -168°; hydrogen bond O1-H···N12 1.89 Å | 3.14 |
| 3 | H14-O1-C2-C3 -40°; O1-C2-C3-C4 70°; O1-C2-C6-C7 -176° | 10.98 |
| 4 | H14-O1-C2-C3 -38°; O1-C2-C3-C4 140°; O1-C2-C6-C7 69° | 14.99 |